Bonds broken and formed (computed, isolated molecules, 298.15 K, bond dissociation enthalpies in kJ/mol, ±2 kJ/mol)

C=C(SCN)C1CC1 + methane, C → CSCN + vinylcyclopropane, C=CC1CC1
Broken: S-C in C=C(SCN)C1CC1 348.0, C-H in methane, C 438.0
Formed: S-C in CSCN 307.9, C-H in vinylcyclopropane, C=CC1CC1 445.2
ΔH = 786.0 - 753.1 = 32.9 kJ/mol

C=C(c1nonc1S)S(N)(=O)=O + chloromethane, CCl → Cc1nonc1S + C=C(Cl)S(N)(=O)=O
Broken: C-C in C=C(c1nonc1S)S(N)(=O)=O 516.5, C-Cl in chloromethane, CCl 349.7
Formed: C-C in Cc1nonc1S 477.3, C-Cl in C=C(Cl)S(N)(=O)=O 389.4
ΔH = 866.2 - 866.7 = -0.5 kJ/mol